Heats of reaction, computed (gas phase, 298.15 K, machine-learned potential, ±0.8 kcal/mol)

reaction: ΔH (kcal/mol)
CC(=O)c1ccc2ccc(S)cc2n1 + nitric acid, O[N+](=O)[O-] ⇌ CC(=O)c1ccc2ccc(S)c([N+](=O)[O-])c2n1 + water, O: -23.8
CC(=O)c1ccc2ccc(S)cc2n1 + hydrogen cyanide, C#N ⇌ CC(O)(C#N)c1ccc2ccc(S)cc2n1: -10.5
CC(=O)c1ccc2ccc(S)nc2c1 + chlorine, ClCl ⇌ CC(=O)c1ccc2ccc(S)nc2c1Cl + hydrogen chloride, Cl: -23.0
CC(=O)c1ccc2ccc(S)nc2c1 + nitric acid, O[N+](=O)[O-] ⇌ CC(=O)c1cc2nc(S)ccc2cc1[N+](=O)[O-] + water, O: -23.4
CC(=O)c1ccc2ccccc2n1 + hydroxylamine, NO ⇌ CC(=NO)c1ccc2ccccc2n1 + water, O: -11.4
CC(=O)c1ccc2ccccc2n1 + nitric acid, O[N+](=O)[O-] ⇌ CC(=O)c1ccc2c([N+](=O)[O-])cccc2n1 + water, O: -25.9
CC(=O)c1ccc2cccnc2c1 + chlorine, ClCl ⇌ O=C(CCl)c1ccc2cccnc2c1 + hydrogen chloride, Cl: -23.7
CC(=O)c1ccc2cccnc2c1 + chlorine, ClCl ⇌ CC(=O)c1cc2ncccc2cc1Cl + hydrogen chloride, Cl: -23.6